# Geometry and vibrations, calculated (isolated molecules, Å, at the energy minimum)

## OCC[C@H]1NCN[C@H]2[C@H]1NC[C@H]2/C=N/c1ccncc1, C14H21N5O

Frequencies (harmonic, cm-1): 23, 27, 41, 46, 82, 106, 115, 132, 152, 211, 225, 231, 253, 258, 301, 313, 361, 391, 402, 416, 428, 449, 500, 538, 562, 566, 602, 625, 675, 695, 738, 757, 783, 794, 834, 845, 849, 866, 878, 890, 912, 934, 955, 975, 978, 988, 1002, 1006, 1018, 1026, 1048, 1064, 1081, 1092, 1100, 1101, 1124, 1137, 1159, 1162, 1182, 1206, 1227, 1229, 1241, 1246, 1254, 1262, 1270, 1292, 1302, 1311, 1313, 1339, 1347, 1355, 1363, 1367, 1380, 1391, 1408, 1420, 1423, 1444, 1452, 1460, 1473, 1476, 1507, 1512, 1513, 1524, 1526, 1605, 1638, 1706, 2925, 2978, 3002, 3016, 3036, 3042, 3046, 3071, 3084, 3096, 3098, 3104, 3122, 3169, 3174, 3193, 3208, 3491, 3505, 3532, 3862
Zero-point energy: 930 kJ/mol
Entropy at 298.15 K (vibrations below 60 cm^-1 counted as 60): 571.0 J/(mol K)
Rotational constants (GHz): 0.905, 0.138, 0.128

41
OCC[C@H]1NCN[C@H]2[C@H]1NC[C@H]2/C=N/c1ccncc1
O 4.5248 -2.4653 2.1450
C 3.3829 -2.2024 2.9536
C 2.6856 -0.9897 2.3765
C 2.1295 -1.2527 0.9805
N 1.1060 -2.3154 1.0110
C -0.1919 -1.9020 1.4979
N -0.7461 -0.7507 0.7651
C 0.1831 0.3523 0.9307
C 1.5214 -0.0278 0.3085
N 2.2738 1.2198 0.2692
C 1.2662 2.1976 -0.1855
C -0.1518 1.6731 0.2167
C -1.0277 1.4189 -0.9629
N -2.2214 1.8595 -1.0120
C -3.0035 1.4837 -2.1200
C -3.7412 2.4475 -2.8020
C -4.5236 2.0478 -3.8750
N -4.6393 0.7813 -4.2897
C -3.9432 -0.1332 -3.6114
C -3.1174 0.1576 -2.5321
H 4.8979 -3.3064 2.4104
H 3.6849 -1.9973 3.9841
H 2.7008 -3.0545 2.9456
H 1.8970 -0.6812 3.0655
H 3.4124 -0.1761 2.3238
H 2.9535 -1.6274 0.3745
H 0.9987 -2.6919 0.0780
H -0.8790 -2.7395 1.3973
H -0.0914 -1.6713 2.5664
H -1.6589 -0.5152 1.1402
H 0.3571 0.5799 1.9953
H 1.3150 -0.3105 -0.7308
H 2.5568 1.4616 1.2120
H 1.4716 3.1800 0.2325
H 1.3308 2.2815 -1.2717
H -0.6747 2.3638 0.8752
H -0.6078 0.8244 -1.7809
H -3.6941 3.4832 -2.4985
H -5.0951 2.7809 -4.4296
H -4.0512 -1.1569 -3.9473
H -2.5904 -0.6270 -2.0061

## OCC[C@H]1NCN[C@H]2[C@H]1NC[C@H]2/C=N\c1ccncc1, C14H21N5O

Frequencies (harmonic, cm-1): 27, 39, 52, 68, 77, 94, 134, 137, 195, 209, 226, 249, 280, 310, 331, 375, 390, 413, 428, 437, 491, 496, 505, 546, 609, 624, 636, 661, 676, 710, 751, 767, 781, 796, 805, 839, 856, 858, 886, 892, 910, 925, 945, 961, 983, 989, 1004, 1005, 1008, 1030, 1040, 1054, 1080, 1085, 1106, 1109, 1123, 1132, 1147, 1169, 1183, 1205, 1220, 1224, 1228, 1246, 1255, 1261, 1263, 1294, 1302, 1334, 1337, 1351, 1358, 1362, 1370, 1383, 1391, 1398, 1404, 1415, 1433, 1445, 1470, 1471, 1483, 1488, 1494, 1506, 1510, 1520, 1525, 1603, 1637, 1706, 2969, 2986, 3016, 3033, 3044, 3045, 3066, 3074, 3086, 3094, 3106, 3124, 3126, 3169, 3174, 3190, 3207, 3481, 3506, 3515, 3674
Zero-point energy: 934 kJ/mol
Entropy at 298.15 K (vibrations below 60 cm^-1 counted as 60): 558.7 J/(mol K)
Rotational constants (GHz): 0.743, 0.168, 0.154

41
OCC[C@H]1NCN[C@H]2[C@H]1NC[C@H]2/C=N\c1ccncc1
O -0.2356 3.3441 3.6692
C 0.9362 3.6177 2.9288
C 1.0679 2.7438 1.6883
C 1.3745 1.2864 2.0252
N 0.3280 0.6970 2.8950
C -0.9046 0.3155 2.2007
N -0.7658 -0.5307 1.0160
C 0.2060 0.0942 0.1361
C 1.5455 0.3830 0.8095
N 2.4149 0.8191 -0.2737
C 2.0814 -0.1158 -1.3686
C 0.6301 -0.6521 -1.1471
C 0.6254 -2.1395 -0.9503
N -0.1747 -3.0015 -1.4378
C -1.2468 -2.6030 -2.2573
C -1.3107 -3.0701 -3.5680
C -2.4011 -2.7126 -4.3474
N -3.4197 -1.9628 -3.9149
C -3.3517 -1.5435 -2.6490
C -2.3012 -1.8251 -1.7838
H -0.2272 2.3870 3.8102
H 0.8823 4.6654 2.6378
H 1.8298 3.4945 3.5531
H 1.8924 3.1317 1.0844
H 0.1545 2.8383 1.0973
H 2.2979 1.2821 2.6090
H 0.7119 -0.1157 3.3616
H -1.5473 -0.1887 2.9187
H -1.4053 1.2317 1.8869
H -0.4441 -1.4535 1.2920
H -0.2266 1.0523 -0.1722
H 1.9419 -0.5743 1.1769
H 2.1386 1.7533 -0.5531
H 2.1901 0.3759 -2.3322
H 2.7891 -0.9463 -1.3411
H -0.0266 -0.3976 -1.9755
H 1.4171 -2.5397 -0.3148
H -0.5254 -3.6981 -3.9630
H -2.4648 -3.0532 -5.3729
H -4.1825 -0.9407 -2.3044
H -2.2940 -1.4485 -0.7695

## OCC[C@H]1NCN[C@H]2[C@@H]1NC[C@@H]2/C=N\c1ccncc1, C14H21N5O

Frequencies (harmonic, cm-1): 10, 22, 42, 65, 76, 99, 141, 158, 181, 209, 225, 232, 258, 297, 304, 372, 386, 404, 422, 432, 465, 505, 515, 535, 587, 608, 638, 673, 677, 720, 754, 766, 777, 808, 839, 859, 863, 872, 890, 906, 932, 938, 962, 975, 992, 999, 1003, 1005, 1006, 1037, 1065, 1080, 1083, 1099, 1103, 1117, 1124, 1129, 1147, 1154, 1166, 1188, 1202, 1224, 1238, 1247, 1256, 1264, 1275, 1293, 1300, 1314, 1320, 1334, 1348, 1355, 1368, 1380, 1398, 1404, 1407, 1417, 1426, 1444, 1470, 1475, 1477, 1497, 1503, 1507, 1510, 1522, 1530, 1602, 1636, 1711, 2939, 2988, 2989, 3017, 3024, 3033, 3038, 3058, 3074, 3081, 3091, 3094, 3122, 3168, 3174, 3194, 3204, 3476, 3519, 3524, 3596
Zero-point energy: 933 kJ/mol
Entropy at 298.15 K (vibrations below 60 cm^-1 counted as 60): 559.5 J/(mol K)
Rotational constants (GHz): 0.753, 0.182, 0.161

41
OCC[C@H]1NCN[C@H]2[C@@H]1NC[C@@H]2/C=N\c1ccncc1
O 1.1826 4.0161 -1.8136
C 2.4443 3.4153 -2.0217
C 2.9268 2.5512 -0.8633
C 2.1719 1.2436 -0.6686
N 2.8426 0.4417 0.3532
C 2.2813 -0.8929 0.4896
N 0.8802 -0.9371 0.0512
C 0.1486 0.2318 0.5027
C 0.6950 1.4345 -0.2954
N -0.1790 1.5644 -1.4664
C -1.5125 1.2800 -0.9376
C -1.3393 0.1329 0.0811
C -2.2737 0.2372 1.2486
N -2.8476 -0.7152 1.8682
C -2.6071 -2.0400 1.4718
C -1.5405 -2.7604 2.0069
C -1.3731 -4.0844 1.6227
N -2.1721 -4.7240 0.7644
C -3.1962 -4.0215 0.2718
C -3.4624 -2.6969 0.5910
H 0.5203 3.3083 -1.8698
H 3.1506 4.2317 -2.1655
H 2.4440 2.8214 -2.9438
H 3.9760 2.3002 -1.0324
H 2.8769 3.1403 0.0575
H 2.2169 0.6694 -1.5999
H 2.7929 0.9317 1.2369
H 2.8370 -1.5931 -0.1356
H 2.4058 -1.1958 1.5359
H 0.4379 -1.7937 0.3613
H 0.2404 0.4010 1.5864
H 0.5822 2.3463 0.2996
H 0.0709 0.8192 -2.1104
H -1.8791 2.1773 -0.4329
H -2.2064 1.0367 -1.7388
H -1.4814 -0.8274 -0.4156
H -2.4780 1.2419 1.6187
H -0.8701 -2.2981 2.7184
H -0.5512 -4.6628 2.0260
H -3.8423 -4.5478 -0.4192
H -4.3130 -2.1833 0.1667

## NN[C@H](N[C@H]1C[C@H](F)[C@]2(/C(=N\O)C(N)=O)OCN[C@@H]12)c1ccsn1, C12H18FN7O3S

Frequencies (harmonic, cm-1): 17, 28, 49, 60, 77, 99, 115, 118, 133, 137, 153, 165, 173, 202, 219, 233, 250, 266, 296, 301, 317, 348, 375, 385, 430, 452, 458, 474, 480, 491, 495, 553, 571, 602, 603, 618, 640, 659, 675, 690, 715, 736, 751, 767, 783, 792, 814, 825, 851, 859, 874, 886, 895, 941, 943, 960, 984, 998, 1016, 1021, 1034, 1061, 1088, 1094, 1104, 1116, 1124, 1155, 1168, 1182, 1184, 1198, 1216, 1236, 1243, 1259, 1278, 1279, 1312, 1329, 1338, 1343, 1352, 1375, 1377, 1379, 1398, 1407, 1420, 1421, 1442, 1465, 1484, 1490, 1518, 1530, 1534, 1537, 1595, 1632, 1661, 1744, 3031, 3056, 3064, 3065, 3086, 3122, 3130, 3155, 3224, 3247, 3449, 3452, 3467, 3500, 3579, 3582, 3585, 3712
Zero-point energy: 876 kJ/mol
Entropy at 298.15 K (vibrations below 60 cm^-1 counted as 60): 643.1 J/(mol K)
Rotational constants (GHz): 0.410, 0.144, 0.126

42
NN[C@H](N[C@H]1C[C@H](F)[C@]2(/C(=N\O)C(N)=O)OCN[C@@H]12)c1ccsn1
N -2.7074 3.3161 0.5175
N -2.0979 2.1882 1.1528
C -0.7723 1.9589 0.5860
N -0.3129 0.5892 0.6935
C -1.2805 -0.4172 0.2918
C -1.5651 -0.3592 -1.2446
C -1.2407 -1.7354 -1.8576
F -2.3377 -2.5749 -1.7583
C -0.1263 -2.2193 -0.9145
C 1.1703 -1.5797 -1.3990
N 1.7385 -1.9630 -2.4895
O 1.1733 -3.0345 -3.1467
C 2.0251 -0.5769 -0.6677
N 2.4905 0.4278 -1.4404
O 2.3067 -0.7089 0.5133
O 0.1248 -3.5991 -0.7138
C 0.2864 -3.7542 0.7648
N 0.1176 -2.4612 1.3943
C -0.7539 -1.8400 0.4122
C 0.2876 2.8535 1.1965
C 1.6593 2.5198 1.3640
C 2.3233 3.5524 1.9701
S 1.2319 4.8152 2.2754
N -0.0739 4.0442 1.6461
H -2.3723 4.1764 0.9383
H -3.7036 3.2425 0.6640
H -1.9965 2.3626 2.1486
H -0.8800 2.2119 -0.4709
H -0.0017 0.3966 1.6393
H -2.2141 -0.3120 0.8444
H -0.9047 0.3828 -1.6963
H -2.5897 -0.0796 -1.4787
H -0.9635 -1.6889 -2.9076
H 0.7142 -3.5764 -2.4795
H 3.2388 0.9849 -1.0664
H 2.4386 0.3135 -2.4375
H -0.5041 -4.4393 1.0598
H 1.2678 -4.1747 0.9623
H 1.0101 -1.9716 1.3879
H -1.6621 -2.4505 0.4094
H 2.0931 1.5710 1.0888
H 3.3630 3.6091 2.2479

## NN[C@H](N[C@@H]1C[C@H](F)[C@]2(/C(=N\O)C(N)=O)OCN[C@H]12)c1ccsn1, C12H18FN7O3S

Frequencies (harmonic, cm-1): 24, 35, 40, 48, 57, 66, 97, 106, 134, 140, 156, 177, 218, 235, 243, 256, 270, 285, 314, 332, 342, 354, 363, 386, 396, 407, 465, 484, 495, 501, 535, 552, 593, 620, 636, 648, 650, 662, 687, 704, 733, 750, 762, 772, 783, 818, 839, 847, 858, 863, 879, 901, 917, 921, 932, 937, 972, 984, 998, 1025, 1033, 1059, 1061, 1074, 1079, 1100, 1113, 1141, 1145, 1159, 1171, 1182, 1197, 1228, 1232, 1242, 1258, 1276, 1299, 1317, 1332, 1340, 1350, 1359, 1363, 1371, 1382, 1392, 1395, 1412, 1431, 1475, 1493, 1511, 1525, 1527, 1535, 1548, 1603, 1615, 1676, 1747, 3005, 3049, 3084, 3096, 3103, 3118, 3142, 3153, 3238, 3254, 3427, 3493, 3497, 3535, 3537, 3554, 3593, 3736
Zero-point energy: 877 kJ/mol
Entropy at 298.15 K (vibrations below 60 cm^-1 counted as 60): 642.4 J/(mol K)
Rotational constants (GHz): 0.454, 0.134, 0.117

42
NN[C@H](N[C@@H]1C[C@H](F)[C@]2(/C(=N\O)C(N)=O)OCN[C@H]12)c1ccsn1
N 4.2261 -0.1457 0.5900
N 3.4550 0.8091 -0.1342
C 2.2462 0.2538 -0.7324
N 1.4648 -0.5577 0.1827
C 0.4122 0.1375 0.8975
C -0.2353 -0.7993 1.9347
C -1.4714 -1.3400 1.2571
F -1.0725 -2.2594 0.2885
C -2.0528 -0.1108 0.5270
C -2.9969 0.6511 1.4422
N -4.2413 0.3733 1.6210
O -4.8020 -0.6544 0.9236
C -2.5058 1.7812 2.3098
N -3.4691 2.4925 2.9278
O -1.3138 2.0203 2.4267
O -2.7578 -0.4894 -0.6489
C -2.0799 0.1394 -1.7706
N -0.7144 0.2857 -1.3927
C -0.7829 0.6437 0.0235
C 2.6222 -0.5594 -1.9470
C 3.7333 -0.2828 -2.7857
C 3.7719 -1.1714 -3.8245
S 2.4674 -2.2500 -3.6857
N 1.8668 -1.5797 -2.3102
H 4.8464 -0.5958 -0.0701
H 3.5964 -0.8556 0.9586
H 3.1959 1.5309 0.5240
H 1.6695 1.1165 -1.0870
H 1.1386 -1.4077 -0.2583
H 0.8555 0.9929 1.4028
H 0.4380 -1.5981 2.2377
H -0.5275 -0.2276 2.8133
H -2.1868 -1.8419 1.9067
H -4.2171 -0.8505 0.1645
H -3.1820 3.1695 3.6094
H -4.4191 2.1690 2.8869
H -2.2063 -0.5025 -2.6363
H -2.5436 1.1132 -1.9359
H -0.2397 -0.6039 -1.5098
H -0.9079 1.7191 0.1113
H 4.4339 0.5163 -2.6091
H 4.4862 -1.2318 -4.6289